A distorted molecule, calculated positions (Å), displacements from the relaxed shape (Å), forces (eV/Å, ±0.009) and work on the way back, half of force times distance (eV). Atoms in the order of the SMILES, hydrogens last

**CC(=O)SCN(C)C**

atom x y z dx dy dz Fx Fy Fz work
C1 2.023 2.441 0.776 0.000 0.000 0.000 -0.054 -0.031 0.058 0.000
C2 1.604 1.152 0.118 0.000 0.000 0.000 -0.011 -0.261 -0.118 0.000
O3 1.823 0.893 -1.040 0.000 0.000 0.000 0.030 -0.025 -0.070 0.000
S4 0.759 0.052 1.233 0.000 0.000 0.000 -0.027 -0.452 0.369 0.000
C5 0.402 -1.461 0.151 0.019 -0.107 0.072 -1.078 7.733 -6.172 0.646
N6 -0.923 -1.380 -0.489 0.000 0.000 0.000 0.663 -1.061 1.025 0.000
C7 -1.973 -1.545 0.496 0.000 0.000 0.000 -0.132 0.017 -0.070 0.000
C8 -1.188 -0.265 -1.379 0.000 0.000 0.000 0.462 -0.007 0.258 0.000
H9 2.588 3.036 0.066 0.000 0.000 0.000 -0.009 -0.016 -0.013 0.000
H10 2.624 2.231 1.659 0.000 0.000 0.000 -0.003 0.008 -0.010 0.000
H11 1.138 2.988 1.099 0.000 0.000 0.000 -0.001 0.013 0.004 0.000
H12 0.546 -2.247 0.678 0.000 0.000 0.000 0.789 -5.207 3.421 0.000
H13 1.138 -1.276 -0.700 0.000 0.000 0.000 -0.581 -0.672 1.254 0.000
H14 -2.923 -1.692 -0.015 0.000 0.000 0.000 -0.055 -0.002 0.030 0.000
H15 -1.770 -2.425 1.105 0.000 0.000 0.000 -0.027 0.010 -0.003 0.000
H16 -2.067 -0.674 1.159 0.000 0.000 0.000 -0.007 0.002 0.008 0.000
H17 -1.247 0.692 -0.841 0.000 0.000 0.000 0.003 0.001 -0.012 0.000
H18 -2.138 -0.434 -1.884 0.000 0.000 0.000 0.033 -0.066 0.057 0.000
H19 -0.397 -0.192 -2.121 0.000 0.000 0.000 0.008 0.017 -0.018 0.000

Sum of the work: 0.646 eV. Energy above the relaxed shape: 0.591 eV